Calculated bond dissociation enthalpy by substituent (gas phase, 298.15 K, ±0.6 kcal/mol):

substituent: molecule | product | bond dissociation enthalpy (kcal/mol)
- tert-butyl: CC(C)(C)c1ccc(OO)cc1 | CC(C)(C)c1c[c]c(OO)cc1 + [H] | 114.0
- isopropyl: CC(C)c1ccc(OO)cc1 | CC(C)c1c[c]c(OO)cc1 + [H] | 114.1
- methylthio: CSc1ccc(OO)cc1 | CSc1c[c]c(OO)cc1 + [H] | 114.2
- H: hydroperoxybenzene, OOc1ccccc1 | OOc1[c]cccc1 + [H] | 114.3
- formyl: O=Cc1ccc(OO)cc1 | O=Cc1c[c]c(OO)cc1 + [H] | 114.4
- hydroxymethyl: OCc1ccc(OO)cc1 | OCc1c[c]c(OO)cc1 + [H] | 114.6
- methylsulfonyl: CS(=O)(=O)c1ccc(OO)cc1 | CS(=O)(=O)c1c[c]c(OO)cc1 + [H] | 115.1
- cyano: N#Cc1ccc(OO)cc1 | N#Cc1c[c]c(OO)cc1 + [H] | 115.1

- dimethylamino: CN(C)c1ccc2ccc(C(N)=O)cc2n1 | CN(C)c1ccc2[c]cc(C(N)=O)cc2n1 + [H] | 112.7
- ethyl: CCc1ccc2ccc(C(N)=O)cc2n1 | CCc1ccc2[c]cc(C(N)=O)cc2n1 + [H] | 112.9
- methyl: Cc1ccc2ccc(C(N)=O)cc2n1 | Cc1ccc2[c]cc(C(N)=O)cc2n1 + [H] | 112.9
- methoxy: COc1ccc2ccc(C(N)=O)cc2n1 | COc1ccc2[c]cc(C(N)=O)cc2n1 + [H] | 112.9
- methylthio: CSc1ccc2ccc(C(N)=O)cc2n1 | CSc1ccc2[c]cc(C(N)=O)cc2n1 + [H] | 113.0
- H: NC(=O)c1ccc2cccnc2c1 | NC(=O)c1c[c]c2cccnc2c1 + [H] | 113.0
- carbamoyl: NC(=O)c1ccc2ccc(C(N)=O)nc2c1 | NC(=O)c1c[c]c2ccc(C(N)=O)nc2c1 + [H] | 113.3
- methylsulfonyl: CS(=O)(=O)c1ccc2ccc(C(N)=O)cc2n1 | CS(=O)(=O)c1ccc2[c]cc(C(N)=O)cc2n1 + [H] | 113.4

- acetamido: CC(=O)NC(Br)NC(=O)c1ccccc1 | CC(=O)NC(Br)NC(=O)c1cc[c]cc1 + [H] | 112.9
- hydroxymethyl: O=C(NC(Br)CO)c1ccccc1 | O=C(NC(Br)CO)c1cc[c]cc1 + [H] | 113.0
- dimethylamino: CN(C)C(Br)NC(=O)c1ccccc1 | CN(C)C(Br)NC(=O)c1cc[c]cc1 + [H] | 113.0
- methyl: CC(Br)NC(=O)c1ccccc1 | CC(Br)NC(=O)c1cc[c]cc1 + [H] | 113.0
- chloro: O=C(NC(Cl)Br)c1ccccc1 | O=C(NC(Cl)Br)c1cc[c]cc1 + [H] | 113.0
- fluoro: O=C(NC(F)Br)c1ccccc1 | O=C(NC(F)Br)c1cc[c]cc1 + [H] | 113.1
- hydroxy: O=C(NC(O)Br)c1ccccc1 | O=C(NC(O)Br)c1cc[c]cc1 + [H] | 113.1
- nitro: O=C(NC(Br)[N+](=O)[O-])c1ccccc1 | O=C(NC(Br)[N+](=O)[O-])c1cc[c]cc1 + [H] | 113.2